Calculated enthalpies of isomers (gas phase, 298.15 K)

C9H10BrNO2 (±0.6 kcal/mol):

isomer: ΔH relative to the lowest isomer listed (kcal/mol)
- O=C(N[C@H](Br)CO)c1ccccc1: 0.0
- O=C(NCCO)c1cccc(Br)c1: 4.7
- O=C(NCBr)c1cccc(CO)c1: 4.8
- N[C@H](Br)C(=O)OCc1ccccc1: 5.0
- CO[C@H](Br)NC(=O)c1ccccc1: 9.2
- COCNC(=O)c1cccc(Br)c1: 12.8
- Cc1ccc([C@H](NBr)C(=O)O)cc1: 17.0
- O=C(O)[C@H](Cc1ccccc1)NBr: 17.8

C12H14N2O2 (±0.7 kcal/mol):

- C[C@H](Cc1ccc(C#N)cc1)OC(=O)CN: 0.0
- C[C@H](CN)OC(=O)Cc1ccc(C#N)cc1: 0.9
- N#Cc1ccc(CNC(=O)CCCO)cc1: 1.1
- COc1ccc(CNC(=O)CCC#N)cc1: 9.2
- CN(C)COC(=O)Cc1ccc(C#N)cc1: 12.1
- Nc1ccc(CC(=O)O/N=C\C2CC2)cc1: 54.7

C6H11N (±0.17 kcal/mol):

- C[C@H]1N[C@@H]1C1CC1: 0.0
- C[C@H]1N[C@H]1C1CC1: 1.7

C4H8N2O2 (±0.18 kcal/mol):

- NC/C(=N/O)[C@H]1CO1: 0.0
- NC/C(=N\O)[C@H]1CO1: 1.7

C13H23NO3S (±0.3 kcal/mol):

- CS(=O)(=O)C[C@]12CCNCC[C@H]3CC[C@@]31COC2: 0.0
- CS(=O)(=O)C[C@]12CCNCC[C@@H]3CC[C@@]31COC2: 1.0
- CS(=O)(=O)C[C@]12CCNCC[C@H]3CC[C@]31COC2: 2.3
- CS(=O)(=O)C[C@]12CCNCC[C@@H]3CC[C@]31COC2: 15.4

C12H11NO2S (±0.3 kcal/mol):

- C[S@](=O)/C=C/C(=O)Cc1ccc(C#N)cc1: 0.0
- C[S@](=O)/C=C\C(=O)Cc1ccc(C#N)cc1: 2.6

C9H10F3N3O2 (±0.3 kcal/mol):

- FC(F)(F)O[C@H]1CC[C@H](/C=N/c2nnco2)C1: 0.0
- FC(F)(F)O[C@H]1CC[C@@H](/C=N/c2nnco2)C1: 0.5
- FC(F)(F)O[C@H]1CC[C@@H](/C=N\c2nnco2)C1: 1.5
- FC(F)(F)O[C@H]1CC[C@H](/C=N\c2nnco2)C1: 2.2

C12H25BN2O4S (±0.9 kcal/mol):

- OC[C@H]1CCOCC[C@H]1CN(B(O)O)[C@@H]1CCNCS1: 0.0
- CN1CCC[C@H](SC[C@H]2COC[C@@H](NO)C2)[C@@H]1B(O)O: 38.5